Conformers, computed (gas phase, atoms numbered as in the SMILES, hydrogens last, ±0.4 kJ/mol)

**CC(C)c1cocc1C(=O)O**

conformer: shape | energy above the lowest (kJ/mol)
- 1: C1-C2-C4-C5 -17°; C7-C8-C9-O10 177°; C8-C9-O11-H21 179° | 0.0
- 2: C1-C2-C4-C5 117°; C7-C8-C9-O10 180°; C8-C9-O11-H21 180° | 3.6
- 3: C1-C2-C4-C5 105°; C7-C8-C9-O10 -4°; C8-C9-O11-H21 -179° | 4.9
- 4: C1-C2-C4-C5 117°; C7-C8-C9-O10 0°; C8-C9-O11-H21 180° | 11.5
- 5: C1-C2-C4-C5 -12°; C7-C8-C9-O10 158°; C8-C9-O11-H21 -9° | 25.2

**N#Cc1cncc(COc2ccccc2)c1**

- 1: C6-C7-C8-O9 -157°; C7-C8-O9-C10 73°; C8-O9-C10-C11 -180° | 0.0
- 2: C6-C7-C8-O9 138°; C7-C8-O9-C10 178°; C8-O9-C10-C11 0° | 1.3
- 3: C6-C7-C8-O9 -32°; C7-C8-O9-C10 -73°; C8-O9-C10-C11 180° | 2.3
- 4: C6-C7-C8-O9 -67°; C7-C8-O9-C10 177°; C8-O9-C10-C11 -179° | 3.1